## Reaction enthalpies from bond strengths, calculated (gas phase, 298.15 K, bond dissociation enthalpies in kcal/mol, ±0.5 kcal/mol)

CC(=O)CN(C)C(=O)CN + CCl → CC(C)=O + CN(CCl)C(=O)CN
Broken: C-C in CC(=O)CN(C)C(=O)CN 75.9, C-Cl in CCl 83.6
Formed: C-C in CC(C)=O 84.2, C-Cl in CN(CCl)C(=O)CN 78.0
ΔH = 159.5 - 162.2 = -2.7 kcal/mol